**Heats of reaction (computed, gas phase, 298.15 K, machine-learned potential, ±2 kJ/mol)**

| reaction | type | reaction enthalpy (kJ/mol) | ΔG (kJ/mol) |
| --- | --- | --- | --- |
| O=C(O)CCC(O)CO ⇌ O=CC(O)CCC(=O)O + [H][H] | loss of hydrogen from the alcohol | 78.1 | 37.2 |
| O=CCC(O)C(F)(F)F + ClCl ⇌ O=CCC(O)(Cl)C(F)(F)F + Cl | chlorination of a saturated carbon | -120.8 | -116.0 |
| O=CCC(O)C(F)F + CN ⇌ CN=CCC(O)C(F)F + O | imine formation with methylamine | -28.0 | -21.9 |
| O=CCC(O)C1CC1 + [H][H] ⇌ CCCC(O)CC=O | opening of the three-membered ring with hydrogen | -150.5 | -118.0 |